Interaction energies of C[C@@H](F)C=O and C1CO1, C···O, computed (isolated molecules, molecules kept rigid in the shapes that they have in contact, zero with the same shapes far apart, machine-learned potential, ±0.4 kJ/mol)

distance (Å)	energy (kJ/mol)
2.36	-10
2.56	-21
2.76	-23
2.96	-22
3.16	-19
3.46	-15
3.76	-11
4.26	-7
4.76	-4
5.76	-2
6.76	-1
8.76	0